Calculated reaction thermochemistry (gas phase, 298.15 K, ±0.03 eV)

| reaction | type | heat of reaction (eV) | Gibbs energy of reaction (eV) |
| --- | --- | --- | --- |
| N#CC1CC(S)CC(Cl)C1 + hydrogen chloride (Cl) = N#CC1CCCC(S)C1 + chlorine (ClCl) | reverse of the chlorination of a saturated carbon | 1.301 | 1.284 |
| NC(=O)C1CCCC(S)C1 = N#CC1CCCC(S)C1 + water (O) | reverse of the addition of water to the C≡N bond | 0.738 | 0.274 |
| N#CC1CCC(Cl)C(S)C1 + hydrogen chloride (Cl) = N#CC1CCCC(S)C1 + chlorine (ClCl) | reverse of the chlorination of a saturated carbon | 1.325 | 1.294 |
| hydrogen cyanide (C#N) + CC1CCCC(S)C1 = N#CC1CCCC(S)C1 + methane (C) | reverse of the exchange of groups with methane | -0.383 | -0.367 |
| N#CC1CCCC(Cl)([N+](=O)[O-])C1 + hydrogen chloride (Cl) = N#CC1CCCC([N+](=O)[O-])C1 + chlorine (ClCl) | reverse of the chlorination of a saturated carbon | 1.146 | 1.102 |
| N#CC1CCCC(N)C1 + 2 water (O) = N#CC1CCCC([N+](=O)[O-])C1 + 3 hydrogen ([H][H]) | reverse of the reduction of the nitro group with hydrogen | 4.524 | 4.375 |
| NC(=O)C1CCCC([N+](=O)[O-])C1 = N#CC1CCCC([N+](=O)[O-])C1 + water (O) | reverse of the addition of water to the C≡N bond | 0.791 | 0.300 |
| N#CC1CCC(Cl)C([N+](=O)[O-])C1 + hydrogen chloride (Cl) = N#CC1CCCC([N+](=O)[O-])C1 + chlorine (ClCl) | reverse of the chlorination of a saturated carbon | 1.273 | 1.233 |
| NC(=O)C1C=CCCC1 + hydrogen bromide (Br) = NC(=O)C1CCCC(Br)C1 | reverse of the loss of hydrogen bromide | -0.798 | -0.326 |
| NC(=O)C1CCC(Cl)C(Br)C1 + hydrogen chloride (Cl) = NC(=O)C1CCCC(Br)C1 + chlorine (ClCl) | reverse of the chlorination of a saturated carbon | 1.311 | 1.283 |
| ammonia (N) + O=C(O)C1CCCC(Br)C1 = NC(=O)C1CCCC(Br)C1 + water (O) | reverse of the hydrolysis of the C(=O)-N bond | -0.045 | -0.065 |
| NC(=O)C1CC(Cl)CC(Br)C1 + hydrogen chloride (Cl) = NC(=O)C1CCCC(Br)C1 + chlorine (ClCl) | reverse of the chlorination of a saturated carbon | 1.346 | 1.326 |